Electron affinities of radicals (calculated, isolated molecules, 298.15 K, from a machine-learned potential, ±0.4 kcal/mol)

{"radical": "CC(C)(C)CCO[O]", "anion": "CC(C)(C)CCO[O-]", "electron_affinity_kcal_per_mol": 31.6}
{"radical": "CC(Cc1ccccc1)O[O]", "anion": "CC(Cc1ccccc1)O[O-]", "electron_affinity_kcal_per_mol": 36.4}
{"radical": "CC(F)O[O]", "anion": "CC(F)O[O-]", "electron_affinity_kcal_per_mol": 39.5}
{"radical": "CC(C=O)O[O]", "anion": "CC(C=O)O[O-]", "electron_affinity_kcal_per_mol": 43.2}
{"radical": "CC(CC#N)O[O]", "anion": "CC(CC#N)O[O-]", "electron_affinity_kcal_per_mol": 44.4}
{"radical": "CC([CH]C#N)OO", "anion": "CC([CH-]C#N)OO", "electron_affinity_kcal_per_mol": 46.5}
{"radical": "CC([CH]C(=O)O)OO", "anion": "CC([CH-]C(=O)O)OO", "electron_affinity_kcal_per_mol": 56.0}
{"radical": "CC(CC([O])=O)OO", "anion": "CC(CC(=O)[O-])OO", "electron_affinity_kcal_per_mol": 92.5}